Computed enthalpies of homolysis of C=CCCC(C)C=O (isolated molecules, 298.15 K, ±1.9 kJ/mol):

{"bond": "C-C", "radicals_formed": "[CH]=C + [CH2]CC(C)C=O", "enthalpy_of_homolysis_kj_per_mol": 421.6}
{"bond": "C-C", "radicals_formed": "[CH2]C=C + [CH2]C(C)C=O", "enthalpy_of_homolysis_kj_per_mol": 313.8}
{"bond": "C-C", "radicals_formed": "[CH2]CC=C + C[CH]C=O", "enthalpy_of_homolysis_kj_per_mol": 330.0}
{"bond": "C-C", "radicals_formed": "C=CCC[CH]C=O + [CH3]", "enthalpy_of_homolysis_kj_per_mol": 333.8}
{"bond": "C-C", "radicals_formed": "C=CCC[CH]C + [CH]=O", "enthalpy_of_homolysis_kj_per_mol": 344.0}
{"bond": "C-H", "radicals_formed": "[CH]=CCCC(C)C=O + [H]", "enthalpy_of_homolysis_kj_per_mol": 466.4}
{"bond": "C-H", "radicals_formed": "C=[C]CCC(C)C=O + [H]", "enthalpy_of_homolysis_kj_per_mol": 449.8}
{"bond": "C-H", "radicals_formed": "C=C[CH]CC(C)C=O + [H]", "enthalpy_of_homolysis_kj_per_mol": 356.8}
{"bond": "C-H", "radicals_formed": "C=CC[CH]C(C)C=O + [H]", "enthalpy_of_homolysis_kj_per_mol": 412.7}
{"bond": "C-H", "radicals_formed": "C=CCC[C](C)C=O + [H]", "enthalpy_of_homolysis_kj_per_mol": 360.0}
{"bond": "C-H", "radicals_formed": "[CH2]C(C=O)CCC=C + [H]", "enthalpy_of_homolysis_kj_per_mol": 424.9}
{"bond": "C-H", "radicals_formed": "C=CCCC(C)[C]=O + [H]", "enthalpy_of_homolysis_kj_per_mol": 373.1}